# Calculated reaction enthalpies from bond strengths (gas phase, 298.15 K, bond dissociation enthalpies in kcal/mol, machine-learned potential, ±0.5 kcal/mol)

CC(N)C(=O)OCCl + O -> O=C(O)OCCl + CCN: ΔH 2.2 kcal/mol
  broken: C-C in CC(N)C(=O)OCCl 87.5, O-H in O 118.6
  formed: C-O in O=C(O)OCCl 112.2, C-H in CCN 91.7

C=C(O)CNC(C)=O + ClCl -> C=C(O)Cl + CC(=O)NCCl: ΔH -14.9 kcal/mol
  broken: C-C in C=C(O)CNC(C)=O 98.2, Cl-Cl in ClCl 57.8
  formed: C-Cl in C=C(O)Cl 93.8, C-Cl in CC(=O)NCCl 77.1

CC#CC#CCC(=O)O + C -> CC#CCC(=O)O + C#CC: ΔH 8.0 kcal/mol
  broken: C-C in CC#CC#CCC(=O)O 163.2, C-H in C 104.7
  formed: C-C in CC#CCC(=O)O 126.5, C-H in C#CC 133.4